# Bonds broken and formed, computed (isolated molecules, 298.15 K, bond dissociation enthalpies in kJ/mol, ±1.8 kJ/mol)

CP(C)CCl + F (hydrogen fluoride) -> CP(C)C(F)Cl + [H][H] (hydrogen); broken C-H in CP(C)CCl 397.9, F-H in F (hydrogen fluoride) 570.3; formed C-F in CP(C)C(F)Cl 439.7, H-H in [H][H] (hydrogen) 435.4; ΔH 968.2 - 875.1 = 93.1 kJ/mol